Geometry (computed, isolated molecules, Å, at the energy minimum)

24
C10H10F2O2
C -2.8514 -0.1168 -1.0350
C -2.9147 0.7710 -2.0965
C -0.5640 0.4933 -0.6316
F 2.6924 -2.3581 0.1553
C -0.6183 1.3913 -1.6970
C 0.7392 -0.4592 1.1169
H -1.8246 2.2210 -3.2499
H -1.6618 -0.9695 0.5251
C -1.7889 1.5255 -2.4237
O -0.3592 -0.6525 3.2367
C -1.6788 -0.2661 -0.2933
F 4.3557 -1.0997 0.8148
C -0.0756 0.0440 2.2971
H 0.2637 1.9672 -1.9366
C 3.0599 -1.0730 0.4098
O 0.6394 0.4331 0.0234
H 2.5619 0.4951 1.7458
H 0.3987 -1.4606 0.8449
H 3.0037 -0.5183 -0.5237
C 2.2046 -0.5080 1.5125
H -3.7158 -0.7086 -0.7699
H -3.8265 0.8763 -2.6653
H 2.3188 -1.1384 2.3937
H -0.3584 1.1110 2.2464

Structure: O=C[C@H](CC(F)F)Oc1ccccc1

20
C10H7BrN2
C -1.6208 -0.5754 -1.3714
H -1.5993 2.5918 -0.1463
C -0.5901 -1.1090 -0.6110
H 2.6684 0.6147 0.4294
C -3.0372 1.3224 -1.9952
C 0.0859 -0.3180 0.3134
N -3.8876 1.7761 -2.6369
H 1.1942 -1.9837 1.0708
C -0.2833 1.0155 0.4817
N 1.2186 -0.1014 3.5908
H 3.4226 -0.8363 1.1297
C -1.3098 1.5594 -0.2744
H -2.1456 -1.1854 -2.0914
H 0.2231 1.6295 1.2149
C 2.6076 -0.4654 0.5175
Br 2.8734 -1.1905 -1.2559
C 1.2133 -0.4688 2.4945
C -1.9782 0.7624 -1.2055
H -0.3060 -2.1435 -0.7439
C 1.2505 -0.8947 1.0891

Structure: N#Cc1ccc([C@H](C#N)CBr)cc1

22
C10H9F2N
N -1.5941 -1.6921 2.4396
H -1.5004 -0.9351 -1.0372
C 0.3160 1.0484 1.2427
C -0.1718 -2.0915 0.2751
C -0.0428 2.3851 1.1116
H 0.2969 0.5803 2.2178
H 0.3861 2.7327 -2.2295
H 1.0157 0.3587 -1.9959
C -1.0466 -1.9207 -0.9570
C 0.3608 2.2637 -1.2562
F -2.0262 -2.8531 -0.9537
H 1.6788 -1.4579 -0.5835
H -0.2992 4.0350 -0.2382
C -0.9803 -1.8826 1.4789
F -0.2854 -2.1377 -2.0597
H 0.1674 -3.1291 0.2739
H 1.6177 -1.3255 1.1689
C 0.7174 0.9263 -1.1237
C 0.6958 0.3046 0.1250
C -0.0225 2.9952 -0.1378
C 1.0531 -1.1533 0.2534
H -0.3362 2.9487 1.9857

Structure: N#C[C@H](Cc1ccccc1)C(F)F

41
C17H17N5OS
C -0.9957 0.3510 2.5619
H 1.0563 -1.3806 3.0906
C -3.5125 -0.8387 2.9897
H 0.0507 2.9819 -2.7030
C -2.3707 -2.9804 3.5157
N 4.1888 1.3071 -4.9910
N 0.0313 -3.0945 3.5277
C 3.2755 0.6284 -4.3568
H -2.0913 2.1165 2.1304
H 0.0304 0.3300 -4.4962
H -1.1936 -4.7067 3.9544
C -0.1527 1.9831 -2.3198
S 0.5537 1.1561 2.2646
C -0.2453 1.9295 -0.7942
N 4.9965 0.3696 -3.1301
C -3.4173 0.4841 2.6494
C 0.0741 -1.8276 3.1830
H 1.2720 -0.7141 0.9267
H 0.5130 2.5817 -0.3563
C -1.0701 -1.0185 2.9555
H -0.1762 -0.7955 -2.1781
O 5.2976 1.1739 -4.2189
H -4.4763 -1.3039 3.1472
C 0.9626 0.9810 -2.6256
N 1.9965 0.4321 -4.8429
H 1.9228 1.4002 -2.3223
C 1.0578 0.3352 0.7236
C 0.9996 0.5609 -4.0549
H -0.8646 -0.0410 -0.1083
H -3.3194 -3.4764 3.6688
C -2.3388 -1.6154 3.1494
N 3.7875 0.0429 -3.2068
C -2.1554 1.0781 2.4242
C 0.0534 0.4634 -0.4128
H -1.2092 2.2698 -0.4201
H -4.3103 1.0822 2.5349
H -1.0833 1.6315 -2.7740
C 0.6014 -0.1937 -1.7019
H 1.9996 0.8224 0.4595
C -1.1948 -3.6612 3.6788
H 1.4564 -0.8446 -1.5221

Structure: C(=N/c1nnon1)/[C@H]1CC[C@H](CSc2cccc3ccncc23)C1

24
C9H8F2N2O3
O 1.6325 1.9743 2.3575
F -0.2702 1.2454 -4.1684
O -1.7579 -2.3369 -2.8462
C -0.7118 -0.8893 -1.2543
H -0.8080 -0.6710 -4.0643
C 0.5295 1.3028 -0.1930
C -0.9462 0.2558 -3.5218
C -1.3757 -2.1610 -1.7215
F -2.2612 0.5900 -3.5683
H 0.3382 2.1768 -2.1302
H 1.0226 2.1419 0.2655
C -0.4936 0.2040 -2.0855
N 0.5855 -0.0000 1.8983
H 2.2698 0.8364 4.5731
O -1.4946 -3.0858 -0.7690
H 0.5138 0.8014 4.7225
H 0.3060 -0.8855 2.2852
C 1.2303 0.8932 2.7284
H 1.3756 -0.6647 4.2382
C 0.1430 1.3086 -1.5193
C 1.3604 0.4197 4.1530
C 0.2603 0.1524 0.5550
H -1.1067 -2.6969 0.0342
N -0.3417 -0.9116 0.0309

Structure: CC(=O)Nc1ccc(C(F)F)c(C(=O)O)n1

24
C5H13O5P
H 2.4941 -0.5186 -1.2872
H 0.3748 2.6477 -1.3643
P -1.4109 -1.7131 1.4652
C 0.6328 0.5707 0.3945
C -0.1025 1.7306 -1.7166
H -1.1614 1.7756 -1.4682
H 1.9507 0.2581 -2.7781
H -0.0196 1.7138 -2.8021
O -0.7856 -1.5792 2.7810
H -1.1954 1.6677 0.7266
H 1.1103 -0.7230 1.8013
C 1.9872 0.3529 -1.6936
O -0.6918 -2.6373 0.4213
H 0.1939 -2.2713 0.2653
C -0.7167 0.7535 1.0652
C 0.5799 0.5017 -1.1267
O 1.2413 -0.6425 0.8479
H 1.2564 1.4261 0.6863
O -1.6165 -0.3152 0.7446
H -0.0066 -0.3823 -1.3909
H 2.5862 1.2345 -1.4554
H -3.2633 -2.2937 2.2990
O -2.8440 -2.3545 1.4371
H -0.5932 0.7980 2.1479

Structure: CC(C)[C@H](O)COP(=O)(O)O